Conformers of C=C[C@]1(S(C)(=O)=O)OCC[C@@H](C)S1 (computed, isolated molecules, atoms numbered as in the SMILES, hydrogens last, machine-learned potential, ±0.1 kcal/mol)

conformer	shape	relative energy (kcal/mol)
1	C1-C2-C3-S4 -100°; C2-C3-S4-C5 -165°; C2 on C3 axial; S4 on C3 equatorial; C12 on C11 equatorial	0.00
2	C1-C2-C3-S4 129°; C2-C3-S4-C5 -59°	1.06
3	C1-C2-C3-S4 121°; C2-C3-S4-C5 -68°	1.37
4	C1-C2-C3-S4 -54°; C2-C3-S4-C5 -57°; C2 on C3 equatorial; S4 on C3 axial; C12 on C11 axial	2.28
5	C1-C2-C3-S4 119°; C2-C3-S4-C5 -64°	2.40